**Bond dissociation enthalpy by substituent (computed, gas phase, 298.15 K, ±2 kJ/mol)**

substituent: molecule | product | bond dissociation enthalpy (kJ/mol)
- 2-thienyl: C=C(C)CNC(=O)C(N)c1cccs1 | C=C(C)CN[C]=O + N[CH]c1cccs1 | 290.1
- dimethylphosphino: C=C(C)CNC(=O)C(N)P(C)C | C=C(C)CN[C]=O + CP(C)[CH]N | 334.0
- tert-butyl: C=C(C)CNC(=O)C(N)C(C)(C)C | C=C(C)CN[C]=O + CC(C)(C)[CH]N | 340.5
- H: C=C(C)CNC(=O)CN | C=C(C)CN[C]=O + [CH2]N | 344.7
- fluoro: C=C(C)CNC(=O)C(N)F | C=C(C)CN[C]=O + N[CH]F | 358.7

- 4-cyanophenyl: CCCC(O)(C#N)c1ccc(C#N)cc1 | [CH2]CC + N#C[C](O)c1ccc(C#N)cc1 | 288.4
- 4-pyridyl: CCCC(O)(C#N)c1ccncc1 | [CH2]CC + N#C[C](O)c1ccncc1 | 292.2
- propynyl: CC#CC(O)(C#N)CCC | CC#C[C](O)C#N + [CH2]CC | 293.6
- ethyl: CCCC(O)(C#N)CC | [CH2]CC + CC[C](O)C#N | 324.9
- phenoxy: CCCC(O)(C#N)Oc1ccccc1 | [CH2]CC + N#C[C](O)Oc1ccccc1 | 349.8

- dimethylamino: CN(C)CCCCS | CN(C)C[CH]CCS + [H] | 411.0
- isopropyl: CC(C)CCCCS | CC(C)C[CH]CCS + [H] | 412.7
- trifluoromethyl: FC(F)(F)CCCCS | FC(F)(F)C[CH]CCS + [H] | 416.0
- methoxy: COCCCCS | COC[CH]CCS + [H] | 416.3
- dimethoxyphosphoryloxy: COP(=O)(OC)OCCCCS | COP(=O)(OC)OC[CH]CCS + [H] | 417.1